**Conformers (calculated, gas phase, atoms numbered as in the SMILES, hydrogens last, machine-learned potential, ±0.4 kJ/mol)**

C[Si](C)(C)C(=O)CF

| conformer | shape | relative energy (kJ/mol) |
| --- | --- | --- |
| 1 | C1-Si2-C5-O6 -2°; Si2-C5-C7-F8 5° | 0.0 |
| 2 | C1-Si2-C5-O6 -79°; Si2-C5-C7-F8 -177° | 10.8 |

COC(=O)N1CC[C@H](N)C1

| conformer | shape | relative energy (kJ/mol) |
| --- | --- | --- |
| 1 | C1-O2-C3-O4 1°; O2-C3-N5-C6 -4°; C7-C8-N9-H19 -174° | 0.0 |
| 2 | C1-O2-C3-O4 -1°; O2-C3-N5-C6 -1°; C7-C8-N9-H19 177° | 2.5 |
| 3 | C1-O2-C3-O4 0°; O2-C3-N5-C6 178°; C7-C8-N9-H19 66° | 2.6 |
| 4 | C1-O2-C3-O4 0°; O2-C3-N5-C6 177°; C7-C8-N9-H19 178° | 2.6 |
| 5 | C1-O2-C3-O4 0°; O2-C3-N5-C6 -177°; C7-C8-N9-H19 -60° | 2.7 |

CCN(C)C(=O)CS(C)(=O)=O

| conformer | shape | relative energy (kJ/mol) |
| --- | --- | --- |
| 1 | C1-C2-N3-C4 85°; C2-N3-C5-O6 -3°; N3-C5-C7-S8 -93°; C5-C7-S8-C9 -65° | 0.0 |
| 2 | C1-C2-N3-C4 89°; C2-N3-C5-O6 -174°; N3-C5-C7-S8 -97°; C5-C7-S8-C9 -64° | 0.2 |
| 3 | C1-C2-N3-C4 -59°; C2-N3-C5-O6 -168°; N3-C5-C7-S8 -97°; C5-C7-S8-C9 -62° | 0.5 |
| 4 | C1-C2-N3-C4 -77°; C2-N3-C5-O6 3°; N3-C5-C7-S8 -94°; C5-C7-S8-C9 -63° | 1.6 |
| 5 | C1-C2-N3-C4 -84°; C2-N3-C5-O6 -178°; N3-C5-C7-S8 -111°; C5-C7-S8-C9 -65° | 3.2 |

C#C[C@H](C)CNC(C)=O

| conformer | shape | relative energy (kJ/mol) |
| --- | --- | --- |
| 1 | C2-C3-C5-N6 -60°; C3-C5-N6-C7 -79°; C5-N6-C7-C8 172° | 0.0 |
| 2 | C2-C3-C5-N6 -60°; C3-C5-N6-C7 -83°; C5-N6-C7-C8 174° | 0.0 |
| 3 | C2-C3-C5-N6 60°; C3-C5-N6-C7 102°; C5-N6-C7-C8 -177° | 1.0 |
| 4 | C2-C3-C5-N6 60°; C3-C5-N6-C7 102°; C5-N6-C7-C8 -174° | 1.1 |
| 5 | C2-C3-C5-N6 -178°; C3-C5-N6-C7 77°; C5-N6-C7-C8 -179° | 5.4 |

O=C(O)CCC(=S)OCCO

| conformer | shape | relative energy (kJ/mol) |
| --- | --- | --- |
| 1 | O1-C2-O3-H12 12°; O1-C2-C4-C5 -75°; C2-C4-C5-C6 -53°; C4-C5-C6-S7 -96°; C5-C6-O8-C9 -164°; hydrogen bond O3-H···O11 2.08 Å; hydrogen bond O11-H···O1 2.05 Å | 0.0 |
| 2 | O1-C2-O3-H12 -2°; O1-C2-C4-C5 107°; C2-C4-C5-C6 -61°; C4-C5-C6-S7 -94°; C5-C6-O8-C9 -176°; hydrogen bond O11-H···O1 1.93 Å | 4.1 |
| 3 | O1-C2-O3-H12 17°; O1-C2-C4-C5 -103°; C2-C4-C5-C6 49°; C4-C5-C6-S7 95°; C5-C6-O8-C9 163°; hydrogen bond O3-H···O11 2.02 Å; hydrogen bond O11-H···O1 2.06 Å | 4.5 |
| 4 | O1-C2-O3-H12 -1°; O1-C2-C4-C5 8°; C2-C4-C5-C6 62°; C4-C5-C6-S7 -172°; C5-C6-O8-C9 -173°; hydrogen bond O11-H···O1 2.02 Å | 4.7 |
| 5 | O1-C2-O3-H12 0°; O1-C2-C4-C5 3°; C2-C4-C5-C6 -177°; C4-C5-C6-S7 -98°; C5-C6-O8-C9 -179° | 18.1 |

C#CON[C@H]1[C@@H](C(=O)O)[C@@]1(N)O

| conformer | shape | relative energy (kJ/mol) |
| --- | --- | --- |
| 1 | C2-O3-N4-C5 -114°; O3-N4-C5-C6 -151°; C5-C6-C7-O8 43°; C6-C7-O9-H17 -179°; C6-C10-N11-H18 90°; hydrogen bond N4-H···O8 2.21 Å; hydrogen bond O12-H···O8 1.89 Å | 0.0 |
| 2 | C2-O3-N4-C5 -127°; O3-N4-C5-C6 90°; C5-C6-C7-O8 60°; C6-C7-O9-H17 178°; C6-C10-N11-H18 -156°; hydrogen bond O12-H···O8 1.86 Å | 1.1 |
| 3 | C2-O3-N4-C5 -120°; O3-N4-C5-C6 93°; C5-C6-C7-O8 58°; C6-C7-O9-H17 178°; C6-C10-N11-H18 88°; hydrogen bond O12-H···O8 1.86 Å | 1.1 |